Computed geometry (isolated molecules, Å, at the energy minimum)

30
C9H14BNO3S2
H 1.651 -1.127 0.907
O -2.067 -2.733 -3.251
C 0.963 2.548 -0.555
H 0.704 3.610 -0.571
H -1.690 -3.614 -3.199
C 0.179 0.293 0.229
C -0.927 -2.204 0.451
B -1.959 -2.069 -2.079
N -0.903 -4.005 -0.906
H 0.215 -0.070 -0.800
H -0.603 3.449 1.503
H 2.396 2.772 1.064
C -0.375 2.387 1.591
C -1.259 -2.746 -0.835
H 0.036 -3.363 2.099
S 2.900 0.663 0.038
C 2.352 2.384 0.046
C -0.136 1.794 0.204
S -1.216 -0.584 1.040
C 1.491 -0.050 0.916
H -1.059 1.912 -0.370
O -0.338 -4.337 0.327
O -2.457 -0.814 -1.996
H -1.216 1.908 2.092
H 0.494 2.287 2.239
C -0.365 -3.251 1.107
H 0.988 2.202 -1.590
H 1.484 0.281 1.954
H 3.089 2.927 -0.543
H -2.372 -0.448 -1.108
SMILES: C[C@H]1CCSC[C@H]1Sc1conc1B(O)O

30
C9H14BNO3S2
S -1.263 -0.294 -0.966
O -1.501 2.986 -0.564
H 0.195 1.256 1.109
H -1.677 -3.162 1.908
H 0.389 -1.106 -3.611
H 0.195 4.399 -2.801
C 0.100 -0.700 0.202
O 0.783 0.849 -4.107
S 2.286 0.196 1.630
H -1.200 -0.699 1.894
C 0.247 -0.082 -3.313
N 0.485 2.105 -3.576
O -0.360 4.398 -2.018
C -0.209 1.899 -2.483
H 0.736 0.099 3.449
H -2.153 -2.432 0.377
C 1.376 -0.631 2.949
C -0.388 0.494 -2.260
C -1.303 -2.658 1.016
H 1.255 1.063 -0.290
H 0.772 -1.386 -0.319
C 0.559 -1.800 2.428
H 2.123 -0.967 3.667
H -1.709 2.059 -0.400
C -0.519 -1.411 1.411
H -0.657 -3.357 0.482
C 0.858 0.560 0.591
H 1.229 -2.533 1.974
H 0.064 -2.292 3.270
B -0.714 3.146 -1.651
SMILES: C[C@H]1CCSC[C@@H]1Sc1conc1B(O)O

12
C6H4BrCl
C -0.802 -0.496 -1.063
C 0.856 0.466 0.942
C 0.552 -0.294 -1.306
H -0.893 0.497 2.193
H -1.456 -0.870 -1.836
C -1.304 -0.206 0.198
C 1.391 0.189 -0.309
Cl 1.887 1.066 2.194
C -0.492 0.276 1.216
H 2.443 0.349 -0.492
Br -3.141 -0.464 0.545
H 0.958 -0.514 -2.283
SMILES: Clc1cccc(Br)c1